# Acidities, calculated (gas phase, 298.15 K, from a machine-learned potential, ±0.02 eV)

## NCCOC(=O)C(N)CN

ion formed	atom	deprotonation enthalpy (eV)
NCCOC(=O)[C-](N)CN	C	15.839
[NH-]C(CN)C(=O)OCCN	N	16.293
[NH-]CC(N)C(=O)OCCN	N	16.555
[NH-]CCOC(=O)C(N)CN	N	16.795

## O=C(CO)CC(F)F

ion formed	atom	deprotonation enthalpy (eV)
O=C([CH-]C(F)F)CO	C	14.804
O=C([CH-]O)CC(F)F	C	15.224
O=C(C[O-])CC(F)F	O	15.521

## O=S(=O)(CS)NCO

ion formed	atom	deprotonation enthalpy (eV)
O=S(=O)(C[S-])NCO	S	14.330
O=S(=O)(CS)[N-]CO	N	14.664
O=S(=O)([CH-]S)NCO	C	15.376

## CNC(=O)NCOC

ion formed	atom	deprotonation enthalpy (eV)
C[N-]C(=O)NCOC	N	15.505
CNC(=O)[N-]COC	N	15.530

## C#CCC1CS1

ion formed	atom	deprotonation enthalpy (eV)
[C-]#CCC1CS1	C	16.230

## C#CCNC(=O)CC(C)C

ion formed	atom	deprotonation enthalpy (eV)
C#CC[N-]C(=O)CC(C)C	N	15.305
[C-]#CCNC(=O)CC(C)C	C	16.024
C#CCNC(=O)[CH-]C(C)C	C	16.086

## CNC(=O)c1cccc(OC)c1

ion formed	atom	deprotonation enthalpy (eV)
C[N-]C(=O)c1cccc(OC)c1	N	15.327